Tautomeric equilibria, computed (isolated molecules, 298.15 K, machine-learned potential, ±0.02 eV):

| tautomer A | tautomer B | ΔH (A to B) (eV) | ΔG (A to B) (eV) | B at equilibrium (%) |
| --- | --- | --- | --- | --- |
| C=CCCC(=O)C(=O)CCN | C=CC=CC(O)C(=O)CCN | 0.276 | 0.303 | <1 |
| C=CCCC(=O)C(=O)CCN | CCC=CC(=O)C(O)=CCN | 0.001 | -0.023 | 71 |
| C=CCCC(=O)C(=O)CCN | CC=CCC(=O)C(O)=CCN | 0.070 | 0.042 | 16 |
| C=CCCC(=O)C(=O)CCN | CC=CC=C(O)C(=O)CCN | -0.192 | -0.216 | >99 |
| CC(=O)OCOC(=O)c1cccc(N)c1 | C=C(O)OCOC(=O)c1cccc(N)c1 | 1.075 | 1.130 | <1 |
| CC(=O)Nc1cnc(OC(C)=O)nc1 | C=C(O)Nc1cnc(OC(=C)O)nc1 | 1.986 | 2.061 | <1 |
| CC(=O)Nc1cnc(OC(C)=O)nc1 | C=C(O)Oc1ncc(NC(C)=O)cn1 | 0.967 | 1.016 | <1 |
| CC(=O)Nc1cnc(OC(C)=O)nc1 | C=C(O)Oc1ncc(N=C(C)O)cn1 | 1.329 | 1.404 | <1 |